Computed conformers (gas phase, atoms numbered as in the SMILES, hydrogens last, ±0.004 eV):

**CC[C@@H]1CN1/C=N\c1ccc(/C=N\O)c(C#N)n1**

conformer: shape | ΔE (eV)
1: C1-C2-C3-C4 156°; C4-N5-C6-N7 137°; C6-N7-C8-C9 105°; C10-C11-C12-N13 -12°; C12-N13-O14-H31 -178° | 0.000
2: C1-C2-C3-C4 148°; C4-N5-C6-N7 -60°; C6-N7-C8-C9 -94°; C10-C11-C12-N13 -4°; C12-N13-O14-H31 -179° | 0.046
3: C1-C2-C3-C4 -87°; C4-N5-C6-N7 -48°; C6-N7-C8-C9 142°; C10-C11-C12-N13 -14°; C12-N13-O14-H31 -178° | 0.053
4: C1-C2-C3-C4 -90°; C4-N5-C6-N7 47°; C6-N7-C8-C9 -145°; C10-C11-C12-N13 11°; C12-N13-O14-H31 179° | 0.077
5: C1-C2-C3-C4 -95°; C4-N5-C6-N7 141°; C6-N7-C8-C9 107°; C10-C11-C12-N13 128°; C12-N13-O14-H31 176° | 0.122

**CC[C@@H]1CN[C@@H](C(=O)OC)C[C@H]1OCO**

1: C1-C2-C3-C4 -63°; N5-C6-C7-O8 33°; C6-C7-O9-C10 -176°; C11-C12-O13-C14 -87°; C12-O13-C14-O15 -70°; C2 on C3 equatorial; C7 on C6 equatorial; O13 on C12 equatorial | 0.000
2: C1-C2-C3-C4 -64°; N5-C6-C7-O8 138°; C6-C7-O9-C10 -179°; C11-C12-O13-C14 -86°; C12-O13-C14-O15 -72°; C2 on C3 equatorial; C7 on C6 equatorial; O13 on C12 equatorial | 0.012
3: C1-C2-C3-C4 -67°; N5-C6-C7-O8 -143°; C6-C7-O9-C10 178°; C11-C12-O13-C14 -107°; C12-O13-C14-O15 67°; C2 on C3 equatorial; C7 on C6 equatorial; O13 on C12 equatorial | 0.060
4: C1-C2-C3-C4 70°; N5-C6-C7-O8 -23°; C6-C7-O9-C10 177°; C11-C12-O13-C14 -78°; C12-O13-C14-O15 -72°; C2 on C3 equatorial; C7 on C6 equatorial; O13 on C12 equatorial | 0.123
5: C1-C2-C3-C4 -59°; N5-C6-C7-O8 22°; C6-C7-O9-C10 -174°; C11-C12-O13-C14 -75°; C12-O13-C14-O15 82°; hydrogen bond O15-H···O8 2.12 Å | 0.132

**CC[C@@H]1CN[C@@H](C=O)[C@@H](SC)C1**

1: C1-C2-C3-C4 -63°; N5-C6-C7-O8 -22°; C6-C9-S10-C11 -153°; C2 on C3 equatorial; C7 on C6 equatorial; S10 on C9 axial | 0.000
2: C1-C2-C3-C4 -174°; N5-C6-C7-O8 -23°; C6-C9-S10-C11 -154°; C2 on C3 equatorial; C7 on C6 equatorial; S10 on C9 axial | 0.000
3: C1-C2-C3-C4 -174°; N5-C6-C7-O8 -168°; C6-C9-S10-C11 -147°; C2 on C3 equatorial; C7 on C6 equatorial; S10 on C9 axial | 0.045
4: C1-C2-C3-C4 -63°; N5-C6-C7-O8 -167°; C6-C9-S10-C11 -146°; C2 on C3 equatorial; C7 on C6 equatorial; S10 on C9 axial | 0.045

**CC[C@@H]1CN[C@@H](C=O)[C@H](SC)C1**

1: C1-C2-C3-C4 -174°; N5-C6-C7-O8 -20°; C6-C9-S10-C11 166°; C2 on C3 equatorial; C7 on C6 equatorial; S10 on C9 equatorial | 0.000
2: C1-C2-C3-C4 -63°; N5-C6-C7-O8 -91°; C6-C9-S10-C11 162°; C2 on C3 equatorial; C7 on C6 equatorial; S10 on C9 equatorial | 0.005
3: C1-C2-C3-C4 -66°; N5-C6-C7-O8 94°; C6-C9-S10-C11 107°; C2 on C3 equatorial; C7 on C6 equatorial; S10 on C9 equatorial | 0.010
4: C1-C2-C3-C4 -63°; N5-C6-C7-O8 27°; C6-C9-S10-C11 -71°; C2 on C3 equatorial; C7 on C6 equatorial; S10 on C9 equatorial | 0.025
5: C1-C2-C3-C4 63°; N5-C6-C7-O8 -103°; C6-C9-S10-C11 -57°; C2 on C3 equatorial; C7 on C6 equatorial; S10 on C9 equatorial | 0.038